## Reaction enthalpies from bond strengths, computed (gas phase, 298.15 K, bond dissociation enthalpies in kcal/mol, ±0.5 kcal/mol)

CC(=O)NC1OC1CC#N + bromine, BrBr → CC(=O)NC1OC1Br + N#CCBr; broken C-C in CC(=O)NC1OC1CC#N 86.8, Br-Br in bromine, BrBr 46.0; formed C-Br in CC(=O)NC1OC1Br 74.5, C-Br in N#CCBr 58.0; ΔH 132.8 - 132.5 = 0.3 kcal/mol